**Isomers, computed (gas phase, 298.15 K)**

C19H29NS (±1.3 kJ/mol)

| isomer | ΔH relative to the lowest isomer listed (kJ/mol) |
| --- | --- |
| c1ccc(CCC[C@@H]2CCCC[C@@H]3CCSC[C@@H]3N2)cc1 | 0.0 |
| c1ccc(CCC[C@@H]2CCCC[C@H]3CCSC[C@@H]3N2)cc1 | 2.6 |
| c1ccc(CCC[C@@H]2CCCC[C@@H]3CCSC[C@H]3N2)cc1 | 5.2 |
| c1ccc(CCC[C@@H]2CCCC[C@H]3CCSC[C@H]3N2)cc1 | 30.1 |

C7H9F3N2O (±1 kJ/mol)

| isomer | ΔH relative to the lowest isomer listed (kJ/mol) |
| --- | --- |
| CN(/C=C/OC(F)(F)F)CCC#N | 0.0 |
| CN(/C=C\OC(F)(F)F)CCC#N | 0.2 |

C9H9FN2O2 (±3 kJ/mol)

| isomer | ΔH relative to the lowest isomer listed (kJ/mol) |
| --- | --- |
| NC(=O)c1cccc(NC(=O)CF)c1 | 0.0 |
| CCOC#Cc1cncnc1OCF | 351.1 |